**Bond dissociation enthalpy by substituent, computed (gas phase, 298.15 K, ±0.02 eV)**

substituent	molecule	product	bond dissociation enthalpy (eV)
hydroxymethyl	CSCC(N)CO	CS[CH]C(N)CO + [H]	4.046
cyanomethyl	CSCC(N)CC#N	CS[CH]C(N)CC#N + [H]	4.050
allyl	C=CCC(N)CSC	C=CCC(N)[CH]SC + [H]	4.060
propynyl	CC#CC(N)CSC	CC#CC(N)[CH]SC + [H]	4.095
4-chlorophenyl	CSCC(N)c1ccc(Cl)cc1	CS[CH]C(N)c1ccc(Cl)cc1 + [H]	4.128

substituent	molecule	product	bond dissociation enthalpy (eV)
isopropenyl	C=C(C)C(N)(C#N)CO	C=C(C)[C](N)C#N + [CH2]O	2.700
2-oxopropyl	CC(=O)CC(N)(C#N)CO	CC(=O)C[C](N)C#N + [CH2]O	3.127
H	N#CC(N)CO	N#C[CH]N + [CH2]O	3.152
trifluoromethyl	N#CC(N)(CO)C(F)(F)F	N#C[C](N)C(F)(F)F + [CH2]O	3.153
bromo	N#CC(N)(Br)CO	N#C[C](N)Br + [CH2]O	3.294

substituent	molecule	product	bond dissociation enthalpy (eV)
methoxycarbonyl	COC(=O)CC(C)CNC(C)=O	COC(=O)CC(C)[CH]NC(C)=O + [H]	3.997
methyl	CCC(C)CNC(C)=O	CCC(C)[CH]NC(C)=O + [H]	4.053
cyano	CC(=O)NCC(C)CC#N	CC(=O)N[CH]C(C)CC#N + [H]	4.091
ethyl	CCCC(C)CNC(C)=O	CCCC(C)[CH]NC(C)=O + [H]	4.105
ethynyl	C#CCC(C)CNC(C)=O	C#CCC(C)[CH]NC(C)=O + [H]	4.110